Electron affinities of radicals (computed, isolated molecules, 298.15 K, from a machine-learned potential, ±2 kJ/mol)

radical	anion	electron affinity (kJ/mol)
N#Cc1cnccc1C[NH]	N#Cc1cnccc1C[NH-]	169
COC(Cl)C[CH]S(C)(=O)=O	COC(Cl)C[CH-]S(C)(=O)=O	226
[CH2]S(=O)(=O)CCC(Cl)OC	[CH2-]S(=O)(=O)CCC(Cl)OC	244